Calculated bond lengths and angles of NN[C@H]1CCO[C@@H](S(=O)(=O)N[C@H]2CCCCS2)CC1 (gas phase, atoms numbered as in the SMILES, hydrogens last):

| bond | length (Å) |
| --- | --- |
| N1-N2 | 1.429 |
| N2-C3 | 1.462 |
| C3-C4 | 1.524 |
| C4-C5 | 1.518 |
| C5-O6 | 1.433 |
| O6-C7 | 1.393 |
| C7-S8 | 1.811 |
| S8=O9 | 1.432 |
| S8=O10 | 1.434 |
| S8-N11 | 1.633 |
| N11-C12 | 1.471 |
| C12-C13 | 1.524 |
| C13-C14 | 1.525 |
| C14-C15 | 1.525 |
| C15-C16 | 1.520 |
| C16-S17 | 1.812 |
| C7-C18 | 1.524 |
| C18-C19 | 1.529 |
| C19-C3 | 1.535 |
| S17-C12 | 1.805 |
| N1-H20 | 1.015 |
| N1-H21 | 1.010 |
| N2-H22 | 1.014 |
| C3-H23 | 1.091 |
| C4-H24 | 1.092 |
| C4-H25 | 1.091 |
| C5-H26 | 1.088 |
| C5-H27 | 1.090 |
| C7-H28 | 1.091 |
| N11-H29 | 1.010 |
| C12-H30 | 1.091 |
| C13-H31 | 1.091 |
| C13-H32 | 1.092 |
| C14-H33 | 1.091 |
| C14-H34 | 1.093 |
| C15-H35 | 1.092 |
| C15-H36 | 1.092 |
| C16-H37 | 1.089 |
| C16-H38 | 1.090 |
| C18-H39 | 1.089 |
| C18-H40 | 1.093 |
| C19-H41 | 1.093 |
| C19-H42 | 1.090 |

| angle | value (degrees) |
| --- | --- |
| N1-N2-C3 | 111.0 |
| N2-C3-C4 | 108.2 |
| N2-C3-C19 | 114.0 |
| C4-C3-C19 | 113.6 |
| C3-C4-C5 | 115.6 |
| C4-C5-O6 | 110.9 |
| C5-O6-C7 | 117.5 |
| O6-C7-S8 | 110.6 |
| O6-C7-C18 | 116.7 |
| S8-C7-C18 | 108.3 |
| C7-S8-O9 | 106.5 |
| C7-S8-O10 | 107.6 |
| C7-S8-N11 | 104.4 |
| O9-S8-O10 | 121.2 |